# Geometry (computed, isolated molecules, Å, at the energy minimum)

## CC(=O)O/C=C\[C@H]1C[C@H]1c1ccco1, C11H12O3

26
CC(=O)O/C=C\[C@H]1C[C@H]1c1ccco1 C11H12O3
O -2.497 -0.409 -0.389
H 1.191 2.474 0.296
C -4.680 -0.043 -1.161
H -4.936 0.448 -0.225
C 0.631 1.160 1.980
C -0.294 -0.642 0.395
H -5.543 -0.557 -1.566
H 5.006 -1.268 -0.092
O 2.626 0.697 -1.163
C 3.714 -0.089 -1.378
C -3.578 -1.031 -0.929
C 3.291 -0.109 0.806
H 4.041 -0.170 -2.398
H -4.340 0.723 -1.855
H 3.343 -0.298 1.864
C 1.217 1.447 0.634
C -1.383 -1.192 -0.134
O -3.619 -2.204 -1.179
H -1.486 -2.232 -0.395
C -0.149 0.777 0.747
H 0.277 1.993 2.568
H -0.989 1.407 0.496
H 0.548 -1.299 0.567
C 2.379 0.678 0.179
C 4.162 -0.613 -0.214
H 1.068 0.351 2.547

Rotational constants (GHz): 1.535, 0.290, 0.269

## CC(=O)O/C=C\[C@H]1C[C@@H]1c1ccco1, C11H12O3

26
CC(=O)O/C=C\[C@H]1C[C@@H]1c1ccco1 C11H12O3
C 1.073 -1.548 1.813
C -4.302 0.573 -0.738
H -4.230 -0.209 -1.492
H 1.022 2.329 -1.407
C 0.683 0.256 -0.764
H 2.418 0.243 -2.154
C 0.255 1.606 -1.160
O -3.557 2.783 -1.332
H 3.992 -2.611 2.901
O -2.040 1.150 -0.958
H 0.009 -1.425 1.720
C 3.093 -2.205 2.477
H 2.520 1.015 0.200
C 1.899 -0.352 -1.417
H 1.888 -1.416 -1.596
H -1.308 3.014 -1.539
H -0.111 -0.430 -0.509
C 2.019 -0.888 1.095
C 1.964 0.104 0.017
C -3.304 1.646 -1.044
H 1.358 -3.085 3.441
C -1.005 2.022 -1.249
H -5.298 0.998 -0.738
C 1.777 -2.412 2.714
H -4.080 0.123 0.227
O 3.264 -1.283 1.492

Rotational constants (GHz): 1.524, 0.275, 0.243

## CC(=O)O/C=C\[C@H]1C[C@H]1c1cccs1, C11H12O2S

26
CC(=O)O/C=C\[C@H]1C[C@H]1c1cccs1 C11H12O2S
C -0.031 -0.129 0.777
H -4.468 0.879 -2.341
H -0.273 -2.704 -0.100
C 2.211 2.111 2.404
C 3.654 2.427 2.156
H 4.249 1.522 2.255
H 1.317 -2.785 -0.988
C -3.673 0.188 -2.120
C -2.500 -1.728 -1.557
C 0.462 0.757 1.638
C 0.473 -2.185 -0.684
H -2.356 -2.762 -1.281
S -2.040 0.699 -2.188
H 3.984 3.174 2.869
H 1.730 -0.380 -0.458
H -0.091 1.213 2.441
H -1.069 -0.406 0.905
H 3.777 2.796 1.140
C -1.457 -0.864 -1.752
C -0.008 -1.114 -1.614
O 1.513 2.613 3.241
C -3.772 -1.126 -1.767
H -4.712 -1.646 -1.665
O 1.785 1.158 1.533
C 0.720 -0.740 -0.329
H 0.574 -0.967 -2.514

Rotational constants (GHz): 1.313, 0.265, 0.244

## CC(C)(C)[C@H]1C[C@H]1/C=C\C=O, C10H16O

27
CC(C)(C)[C@H]1C[C@H]1/C=C\C=O C10H16O
H -0.639 -1.338 -2.078
H 2.012 1.274 -1.614
C 1.319 1.198 -0.775
H -1.585 0.993 -2.639
H 0.831 -1.456 -1.095
C -2.028 -0.424 0.238
H -2.020 -1.336 -0.343
H -1.246 1.600 0.204
C -0.886 -0.272 1.222
H 1.792 0.603 0.006
O 2.085 -0.615 4.252
H -3.009 -0.084 0.534
H 1.607 -2.390 2.421
C -0.960 0.582 -0.039
C 0.063 -1.385 1.394
H 0.652 0.438 3.323
C 0.281 -0.826 -1.791
H 0.893 -0.724 -2.688
H -1.119 0.277 2.122
H -0.808 2.432 -1.971
C -0.631 1.415 -2.321
H -0.018 -2.197 0.682
C 0.002 0.561 -1.219
H 0.027 1.466 -3.189
H 1.151 2.202 -0.383
C 1.248 -0.487 3.382
C 0.986 -1.506 2.364

Rotational constants (GHz): 1.953, 0.575, 0.529